## Bonds broken and formed, calculated (gas phase, 298.15 K, bond dissociation enthalpies in kJ/mol, ±3 kJ/mol)

CC(=O)N1CCC(C(F)(F)F)CC1 + ClCl → CC(=O)N1CCC(C(F)(F)F)CC1Cl + Cl
Broken: C-H in CC(=O)N1CCC(C(F)(F)F)CC1 392.6, Cl-Cl in ClCl 242.0
Formed: C-Cl in CC(=O)N1CCC(C(F)(F)F)CC1Cl 327.5, H-Cl in Cl 431.1
ΔH = 634.6 - 758.6 = -124.0 kJ/mol